Isomers, computed (gas phase, 298.15 K):

C7H9ClO (±0.4 kcal/mol):

isomer: relative enthalpy (kcal/mol)
- C#CCC[C@@H](C=O)CCl: 34.0
- CC#C[C@@H](Cl)CCC=O: 30.6
- CC#C[C@@H](CCl)CC=O: 30.1
- ClCCCc1ccco1: 0.0

C5H10N2O (±0.18 kcal/mol):

- CC(=O)/C=N\CCN: 6.0
- CC(=O)/C=N/CCN: 0.0

C9H11NO (±0.5 kcal/mol):

- CO/C=C/C=C/C=C/CC#N: 37.2
- N#C/C=C/C=C/C=C/CCO: 29.7
- NC/C=C/C=C/c1ccco1: 26.5
- Nc1ccc(/C=C/CO)cc1: 1.4
- Nc1ccc(C/C=C\O)cc1: 0.0